# Geometry and vibrations, computed (gas phase, Å, at the energy minimum)

## CC(C)(C=O)CO, C5H10O2

17
CC(C)(C=O)CO
C -0.5812 -0.7304 -1.2211
C 0.1132 -0.0889 -0.0196
C 1.6154 0.0271 -0.2804
C -0.0719 -1.0077 1.1641
O -0.6344 -0.7124 2.1936
C -0.4667 1.2886 0.2888
O -1.8548 1.2640 0.5442
H -1.6595 -0.7514 -1.0783
H -0.3638 -0.1531 -2.1198
H -0.2241 -1.7488 -1.3810
H 2.1288 0.5034 0.5551
H 1.7891 0.6244 -1.1754
H 2.0614 -0.9547 -0.4424
H 0.3549 -2.0210 1.0370
H -0.3205 1.9355 -0.5765
H 0.0770 1.7251 1.1320
H -1.9630 0.8005 1.3796

Harmonic vibrations (cm^-1): 99, 155, 210, 223, 241, 289, 332, 351, 363, 473, 530, 606, 813, 909, 929, 957, 964, 1002, 1054, 1101, 1187, 1209, 1278, 1329, 1391, 1400, 1409, 1420, 1440, 1489, 1495, 1506, 1511, 1522, 1767, 2913, 3020, 3032, 3035, 3089, 3107, 3111, 3115, 3134, 3810
Zero-point energy: 91.9 kcal/mol
Entropy at 298.15 K (vibrations below 60 cm^-1 counted as 60): 364.5 J/(mol K)
Rotational constants (GHz): 2.963, 2.525, 1.954

## CC(C)(CBr)C(=O)O, C5H9BrO2

17
CC(C)(CBr)C(=O)O
C -1.5485 -0.2105 0.5071
C -0.1313 -0.0538 -0.0228
C 0.2823 -1.3097 -0.8053
C -0.0081 1.1271 -0.9785
Br -0.3647 2.8380 -0.1226
C 0.8329 0.1087 1.1395
O 0.5653 -0.0606 2.2982
O 2.0762 0.4318 0.7215
H -2.2354 -0.3445 -0.3288
H -1.8550 0.6628 1.0773
H -1.6136 -1.0790 1.1582
H 0.2384 -2.1871 -0.1613
H 1.2923 -1.2160 -1.1994
H -0.4065 -1.4638 -1.6356
H 0.9940 1.2094 -1.3840
H -0.7343 1.0381 -1.7813
H 2.6160 0.5091 1.5177

Harmonic vibrations (cm^-1): 58, 79, 154, 216, 231, 260, 282, 300, 354, 398, 510, 557, 591, 679, 743, 780, 859, 926, 964, 985, 1035, 1124, 1160, 1188, 1266, 1279, 1305, 1381, 1407, 1426, 1473, 1492, 1495, 1507, 1521, 1818, 3041, 3049, 3101, 3120, 3130, 3133, 3148, 3176, 3778
Zero-point energy: 86.5 kcal/mol
Entropy at 298.15 K (vibrations below 60 cm^-1 counted as 60): 402.3 J/(mol K)
Rotational constants (GHz): 2.043, 0.929, 0.841

## CC(C)(CBr)C1CC1, C7H13Br

21
CC(C)(CBr)C1CC1
C 1.5569 0.0748 -1.0588
C 0.2647 0.3856 -0.3081
C -0.9196 0.2820 -1.2619
C 0.3190 1.7722 0.3288
Br 0.5490 3.2395 -0.9396
C 0.1621 -0.5682 0.8769
C -1.1345 -0.8929 1.5628
C -0.4171 -1.9482 0.7637
H 1.5264 -0.9478 -1.4349
H 2.4220 0.1682 -0.4003
H 1.6948 0.7510 -1.9010
H -0.9817 -0.7140 -1.6981
H -1.8637 0.5042 -0.7649
H -0.7991 0.9944 -2.0761
H -0.6020 1.9947 0.8601
H 1.1629 1.8574 1.0082
H 1.0179 -0.4963 1.5386
H -2.0464 -0.4955 1.1441
H -1.1312 -0.9760 2.6387
H -0.8576 -2.2408 -0.1767
H 0.0774 -2.7443 1.2984

Harmonic vibrations (cm^-1): 38, 88, 152, 201, 240, 270, 283, 311, 360, 374, 459, 506, 668, 710, 792, 837, 857, 868, 938, 952, 961, 1000, 1028, 1052, 1078, 1082, 1137, 1149, 1194, 1203, 1238, 1275, 1277, 1319, 1398, 1408, 1428, 1470, 1474, 1490, 1501, 1515, 1520, 1520, 3032, 3044, 3087, 3106, 3120, 3123, 3128, 3134, 3151, 3155, 3156, 3234, 3247
Zero-point energy: 116.3 kcal/mol
Entropy at 298.15 K (vibrations below 60 cm^-1 counted as 60): 404.3 J/(mol K)
Rotational constants (GHz): 3.274, 0.649, 0.623

## CC(C)(CC#N)C1CC1, C8H13N

22
CC(C)(CC#N)C1CC1
C 0.6663 1.0566 -1.3373
C 0.0973 -0.0035 -0.3964
C 1.2220 -0.9200 0.0742
C -0.9670 -0.8413 -1.1352
C -0.4329 -1.5362 -2.3062
N 0.0199 -2.0716 -3.2258
C -0.6296 0.6945 0.7403
C 0.0660 1.1716 1.9803
C -0.9185 0.0335 2.0579
H -0.1249 1.7039 -1.7189
H 1.3850 1.6790 -0.8050
H 1.1711 0.5969 -2.1870
H 0.8578 -1.7065 0.7349
H 1.6905 -1.3992 -0.7851
H 1.9930 -0.3569 0.5976
H -1.7826 -0.1961 -1.4658
H -1.3892 -1.5826 -0.4558
H -1.4134 1.3542 0.3846
H 1.1098 0.9299 2.1083
H -0.2294 2.1269 2.3858
H -1.8760 0.2190 2.5193
H -0.5154 -0.9520 2.2354

Harmonic vibrations (cm^-1): 47, 78, 131, 210, 248, 274, 285, 312, 357, 376, 383, 432, 472, 567, 727, 792, 836, 846, 899, 926, 955, 962, 973, 1000, 1038, 1052, 1080, 1100, 1149, 1173, 1203, 1213, 1240, 1269, 1310, 1347, 1404, 1413, 1434, 1471, 1472, 1492, 1503, 1520, 1520, 1522, 2294, 3031, 3042, 3053, 3101, 3108, 3116, 3118, 3124, 3132, 3151, 3155, 3233, 3246
Zero-point energy: 121.4 kcal/mol
Entropy at 298.15 K (vibrations below 60 cm^-1 counted as 60): 403.7 J/(mol K)
Rotational constants (GHz): 3.377, 0.985, 0.935

## CC(C)(CC(=O)O)C(=O)O, C6H10O4

20
CC(C)(CC(=O)O)C(=O)O
C -0.6227 -1.0286 1.5698
C -0.3323 -0.1566 0.3396
C -1.1086 1.1531 0.4512
C 1.1729 0.0818 0.2627
C 1.6171 0.7967 -0.9838
O 0.9089 1.1641 -1.8842
O 2.9515 0.9872 -0.9859
C -0.7417 -0.9844 -0.8664
O -0.0360 -1.8013 -1.4003
O -2.0188 -0.7810 -1.2378
H -0.0783 -1.9706 1.5174
H -0.3184 -0.4992 2.4725
H -1.6880 -1.2428 1.6429
H -0.9622 1.7777 -0.4257
H -2.1726 0.9595 0.5643
H -0.7645 1.6952 1.3329
H 1.5004 0.6664 1.1242
H 1.7128 -0.8646 0.2962
H 3.1602 1.4333 -1.8163
H -2.1799 -1.3861 -1.9730

Harmonic vibrations (cm^-1): 35, 61, 109, 164, 214, 239, 270, 276, 326, 338, 353, 411, 507, 553, 580, 612, 656, 658, 756, 788, 884, 897, 959, 967, 1010, 1046, 1146, 1157, 1189, 1218, 1285, 1303, 1323, 1389, 1402, 1416, 1434, 1454, 1494, 1500, 1510, 1529, 1805, 1818, 3038, 3047, 3061, 3110, 3120, 3125, 3127, 3154, 3768, 3772
Zero-point energy: 102.0 kcal/mol
Entropy at 298.15 K (vibrations below 60 cm^-1 counted as 60): 422.5 J/(mol K)
Rotational constants (GHz): 1.950, 1.027, 0.922